# Computed electron affinities of radicals (gas phase, 298.15 K, from a machine-learned potential, ±0.6 kcal/mol)

radical: anion; electron affinity (kcal/mol)
[CH2]S(=O)(=O)c1cc(-c2ccc(OC)cc2)n[nH]1: [CH2-]S(=O)(=O)c1cc(-c2ccc(OC)cc2)n[nH]1; 63.2
COc1ccc(C2=N[N]C=C2)cc1: COc1ccc(-c2cc[n-]n2)cc1; 64.4
COc1ccc(C2=N[N]C(OC(F)(F)F)=C2)cc1: COc1ccc(-c2cc(OC(F)(F)F)[n-]n2)cc1; 72.0
CP(C)C1=CC(C2CO2)=N[N]1: CP(C)c1cc(C2CO2)n[n-]1; 72.1
COc1ccc(C2=N[N]C(S(C)(=O)=O)=C2)cc1: COc1ccc(-c2cc(S(C)(=O)=O)[n-]n2)cc1; 81.9